## Bonds broken and formed, calculated (gas phase, 298.15 K, bond dissociation enthalpies in kJ/mol, from a machine-learned potential, ±2 kJ/mol)

CC(C)CC=NCC(N)=O + Cl -> NC(=O)CCl + CC(C)CC=N
Broken: C-N in CC(C)CC=NCC(N)=O 307.4, Cl-H in Cl 431.1
Formed: C-Cl in NC(=O)CCl 335.7, N-H in CC(C)CC=N 373.7
ΔH = 738.5 - 709.4 = 29.1 kJ/mol